Electron affinities of radicals, computed (isolated molecules, 298.15 K, from a machine-learned potential, ±0.02 eV):

radical	anion	electron affinity (eV)
FC(F)(F)c1ncc([S])cn1	FC(F)(F)c1ncc([S-])cn1	3.343